**Computed isomers (gas phase, 298.15 K, from a machine-learned potential, ±1 kJ/mol)**

C7H11NO3

isomer	relative enthalpy (kJ/mol)
C=CCC(=O)O/N=C/COC	2
C=CCC(=O)O/N=C\COC	0

C3H9NOSi

isomer	relative enthalpy (kJ/mol)
NC[C@H]([SiH3])C=O	200
NC(=O)CC[SiH3]	108
C[SiH2]NC(C)=O	0